**Calculated conformers (gas phase, atoms numbered as in the SMILES, hydrogens last, ±0.1 kcal/mol)**

**COC(=O)c1ccc(Cl)c(C(F)(F)F)c1OC(F)(F)F**

conformer: shape, ΔE (kcal/mol)
1: C1-O2-C3-O4 3°; O2-C3-C5-C6 -147°; C8-C10-C11-F12 175°; C10-C15-O16-C17 -95°; C15-O16-C17-F18 177°, 0.00
2: C1-O2-C3-O4 0°; O2-C3-C5-C6 37°; C8-C10-C11-F12 175°; C10-C15-O16-C17 -95°; C15-O16-C17-F18 56°, 0.76

**CC(C)(C)c1cnccc1C#N**

1: C1-C2-C5-C6 0°, 0.00
2: C1-C2-C5-C6 180°, 2.52

**COc1ccc(C(=O)/C=C\[C@H](O)C=O)cc1**

1: C1-O2-C3-C4 180°; C5-C6-C7-O8 167°; C6-C7-C9-C10 156°; C9-C10-C11-O12 -153°; C10-C11-O12-H25 -122°; hydrogen bond O12-H···O14 2.01 Å, 0.00
2: C1-O2-C3-C4 180°; C5-C6-C7-O8 14°; C6-C7-C9-C10 -159°; C9-C10-C11-O12 -70°; C10-C11-O12-H25 69°; hydrogen bond O12-H···O8 1.89 Å, 1.57
3: C1-O2-C3-C4 0°; C5-C6-C7-O8 12°; C6-C7-C9-C10 -159°; C9-C10-C11-O12 -70°; C10-C11-O12-H25 69°; hydrogen bond O12-H···O8 1.90 Å, 1.61

**CCc1nncc([Si@](C)(CCCl)CCOC)c1N**

1: C1-C2-C3-N4 2°; C6-C7-Si8-C9 -17°; C7-Si8-C10-C11 44°; Si8-C10-C11-Cl12 177°; C7-Si8-C13-C14 46°; hydrogen bond N18-H···O15 2.00 Å, 0.00
2: C1-C2-C3-N4 102°; C6-C7-Si8-C9 -141°; C7-Si8-C10-C11 47°; Si8-C10-C11-Cl12 69°; C7-Si8-C13-C14 -163°, 2.52
3: C1-C2-C3-N4 101°; C6-C7-Si8-C9 -11°; C7-Si8-C10-C11 42°; Si8-C10-C11-Cl12 178°; C7-Si8-C13-C14 159°, 3.21
4: C1-C2-C3-N4 -3°; C6-C7-Si8-C9 6°; C7-Si8-C10-C11 179°; Si8-C10-C11-Cl12 -177°; C7-Si8-C13-C14 -147°, 3.60
5: C1-C2-C3-N4 -2°; C6-C7-Si8-C9 -10°; C7-Si8-C10-C11 152°; Si8-C10-C11-Cl12 178°; C7-Si8-C13-C14 162°, 4.42

**O=C(Cl)C(=O)c1ccc(Cl)cc1**

1: O1-C2-C4-O5 -127°; C2-C4-C6-C7 -174°, 0.00
2: O1-C2-C4-O5 -180°; C2-C4-C6-C7 -1°, 0.99

**CC(=O)NC[SiH2]CF**

1: C1-C2-N4-C5 -179°; C2-N4-C5-Si6 -2°; N4-C5-Si6-C7 74°; C5-Si6-C7-F8 48°, 0.00
2: C1-C2-N4-C5 -179°; C2-N4-C5-Si6 -74°; N4-C5-Si6-C7 64°; C5-Si6-C7-F8 174°, 1.86
3: C1-C2-N4-C5 179°; C2-N4-C5-Si6 143°; N4-C5-Si6-C7 60°; C5-Si6-C7-F8 -52°, 1.87
4: C1-C2-N4-C5 177°; C2-N4-C5-Si6 -132°; N4-C5-Si6-C7 -61°; C5-Si6-C7-F8 50°, 1.91
5: C1-C2-N4-C5 -178°; C2-N4-C5-Si6 83°; N4-C5-Si6-C7 -177°; C5-Si6-C7-F8 -57°, 3.28